# Effects of one substituent (calculated, gas phase, 298.15 K, from a machine-learned potential, ±0.02 eV)

## Bond dissociation enthalpy

substituent      molecule               product                        bond dissociation enthalpy (eV)
carbamoyl        NC(=O)c1cnccc1O        NC(=O)c1[c]nccc1O + [H]        4.499
acetyl           CC(=O)c1cnccc1O        CC(=O)c1[c]nccc1O + [H]        4.574
tert-butyl       CC(C)(C)c1cnccc1O      CC(C)(C)c1[c]nccc1O + [H]      4.585
acetamido        CC(=O)Nc1cnccc1O       CC(=O)Nc1[c]nccc1O + [H]       4.589
methoxy          COc1cnccc1O            COc1[c]nccc1O + [H]            4.591
hydroxymethyl    OCc1cnccc1O            OCc1[c]nccc1O + [H]            4.592
aminomethyl      NCc1cnccc1O            NCc1[c]nccc1O + [H]            4.622
formyl           O=Cc1cnccc1O           O=Cc1[c]nccc1O + [H]           4.631
vinyl            C=Cc1cnccc1O           C=Cc1[c]nccc1O + [H]           4.639
methyl           Cc1cnccc1O             Cc1[c]nccc1O + [H]             4.647
trifluoromethyl  Oc1ccncc1C(F)(F)F      Oc1ccn[c]c1C(F)(F)F + [H]      4.659
methoxycarbonyl  COC(=O)c1cnccc1O       COC(=O)c1[c]nccc1O + [H]       4.663
acetoxy          CC(=O)Oc1cnccc1O       CC(=O)Oc1[c]nccc1O + [H]       4.666
carboxy          O=C(O)c1cnccc1O        O=C(O)c1[c]nccc1O + [H]        4.668
methylsulfonyl   CS(=O)(=O)c1cnccc1O    CS(=O)(=O)c1[c]nccc1O + [H]    4.669
methylthio       CSc1cnccc1O            CSc1[c]nccc1O + [H]            4.670
mercapto         Oc1ccncc1S             Oc1ccn[c]c1S + [H]             4.679
ethynyl          C#Cc1cnccc1O           C#Cc1[c]nccc1O + [H]           4.686
bromo            Oc1ccncc1Br            Oc1ccn[c]c1Br + [H]            4.687
nitro            O=[N+]([O-])c1cnccc1O  O=[N+]([O-])c1[c]nccc1O + [H]  4.699

substituent        molecule                         product                                  bond dissociation enthalpy (eV)
methoxy            COc1ccc(S(C)(=O)=O)s1            COc1c[c]c(S(C)(=O)=O)s1 + [H]            5.067
amino              CS(=O)(=O)c1ccc(N)s1             CS(=O)(=O)c1[c]cc(N)s1 + [H]             5.068
methylthio         CSc1ccc(S(C)(=O)=O)s1            CSc1c[c]c(S(C)(=O)=O)s1 + [H]            5.071
cyclopropyl        CS(=O)(=O)c1ccc(C2CC2)s1         CS(=O)(=O)c1[c]cc(C2CC2)s1 + [H]         5.074
mercapto           CS(=O)(=O)c1ccc(S)s1             CS(=O)(=O)c1[c]cc(S)s1 + [H]             5.079
isopropyl          CC(C)c1ccc(S(C)(=O)=O)s1         CC(C)c1c[c]c(S(C)(=O)=O)s1 + [H]         5.079
dimethylphosphino  CP(C)c1ccc(S(C)(=O)=O)s1         CP(C)c1c[c]c(S(C)(=O)=O)s1 + [H]         5.080
methyl             Cc1ccc(S(C)(=O)=O)s1             Cc1c[c]c(S(C)(=O)=O)s1 + [H]             5.081
hydroxymethyl      CS(=O)(=O)c1ccc(CO)s1            CS(=O)(=O)c1[c]cc(CO)s1 + [H]            5.086
acetyl             CC(=O)c1ccc(S(C)(=O)=O)s1        CC(=O)c1c[c]c(S(C)(=O)=O)s1 + [H]        5.087
H                  CS(=O)(=O)c1cccs1                CS(=O)(=O)c1[c]ccs1 + [H]                5.089
vinyl              C=Cc1ccc(S(C)(=O)=O)s1           C=Cc1c[c]c(S(C)(=O)=O)s1 + [H]           5.089
2-furyl            CS(=O)(=O)c1ccc(-c2ccco2)s1      CS(=O)(=O)c1[c]cc(-c2ccco2)s1 + [H]      5.090
methoxycarbonyl    COC(=O)c1ccc(S(C)(=O)=O)s1       COC(=O)c1c[c]c(S(C)(=O)=O)s1 + [H]       5.098
nitro              CS(=O)(=O)c1ccc([N+](=O)[O-])s1  CS(=O)(=O)c1[c]cc([N+](=O)[O-])s1 + [H]  5.105
trifluoromethyl    CS(=O)(=O)c1ccc(C(F)(F)F)s1      CS(=O)(=O)c1[c]cc(C(F)(F)F)s1 + [H]      5.114

## Hydrolysis of the C(=O)-O bond with O

substituent     molecule                  product                       reaction enthalpy (eV)
carbamoyl       NCOC(=O)C(O)C(N)=O        NC(=O)C(O)C(=O)O + NCO        0.025
acetamido       CC(=O)NC(O)C(=O)OCN       CC(=O)NC(O)C(=O)O + NCO       0.078
formyl          NCOC(=O)C(O)C=O           NCO + O=CC(O)C(=O)O           0.116
carboxy         NCOC(=O)C(O)C(=O)O        NCO + O=C(O)C(O)C(=O)O        0.118
aminomethyl     NCOC(=O)C(O)CN            NCC(O)C(=O)O + NCO            0.161
H               NCOC(=O)CO                NCO + O=C(O)CO                0.187
cyclopropyl     NCOC(=O)C(O)C1CC1         NCO + O=C(O)C(O)C1CC1         0.193
hydroxymethyl   NCOC(=O)C(O)CO            NCO + O=C(O)C(O)CO            0.209
methoxy         COC(O)C(=O)OCN            COC(O)C(=O)O + NCO            0.209
benzyl          NCOC(=O)C(O)Cc1ccccc1     NCO + O=C(O)C(O)Cc1ccccc1     0.211
phenyl          NCOC(=O)C(O)c1ccccc1      NCO + O=C(O)C(O)c1ccccc1      0.212
methylsulfonyl  CS(=O)(=O)C(O)C(=O)OCN    CS(=O)(=O)C(O)C(=O)O + NCO    0.223
fluoro          NCOC(=O)C(O)F             NCO + O=C(O)C(O)F             0.227
chloro          NCOC(=O)C(O)Cl            NCO + O=C(O)C(O)Cl            0.232
bromo           NCOC(=O)C(O)Br            NCO + O=C(O)C(O)Br            0.236
methylthio      CSC(O)C(=O)OCN            CSC(O)C(=O)O + NCO            0.242
ethyl           CCC(O)C(=O)OCN            CCC(O)C(=O)O + NCO            0.250
vinyl           C=CC(O)C(=O)OCN           C=CC(O)C(=O)O + NCO           0.255
cyano           N#CC(O)C(=O)OCN           N#CC(O)C(=O)O + NCO           0.255
nitro           NCOC(=O)C(O)[N+](=O)[O-]  NCO + O=C(O)C(O)[N+](=O)[O-]  0.264